## Calculated isomers (isolated molecules, 298.15 K)

### C12H21N5O5Si (±1.4 kJ/mol)

isomer: enthalpy above the lowest of these (kJ/mol)
CO[C@@H]1C[C@@H]([Si](C)(C)C)[C@](NC(C)=O)(C(=O)Oc2nnno2)N1: 2
CO[C@@H]1C[C@H]([Si](C)(C)C)[C@@](NC(C)=O)(C(=O)Oc2nnno2)N1: 2
CO[C@@H]1C[C@@H]([Si](C)(C)C)[C@@](NC(C)=O)(C(=O)Oc2nnno2)N1: 0
CO[C@@H]1C[C@H]([Si](C)(C)C)[C@](NC(C)=O)(C(=O)Oc2nnno2)N1: 13

### C11H8BrNO2 (±3 kJ/mol)

CC(=O)Oc1ccc2ccc(Br)nc2c1: 11
COC(=O)c1ccc2ccc(Br)nc2c1: 10
CC(=O)Oc1ccc2ccc(Br)cc2n1: 0

### C14H18O4S2 (±1.3 kJ/mol)

O=C(O)[C@@H]1CCCC[C@H](S(=O)(=O)c2ccccc2)SC1: 0
O=C(O)[C@@H]1CCCC[C@@H](S(=O)(=O)c2ccccc2)SC1: 6

### C10H11Cl (±0.9 kJ/mol)

C/C(Cl)=C\c1ccc(C)cc1: 1
C/C(Cl)=C/c1ccc(C)cc1: 0

### C19H33NOS (±4 kJ/mol)

C1C[C@@H](CO[C@@H]2CCCS2)C[C@@H]2CCNC[C@]23CCC[C@H]3C1: 21
C=C[C@@](C)(C1CCCC1)[C@@]12CC[C@H](OCC)C[C@@H]1NCSC2: 122
O[C@@H]1CC[C@@H](CS[C@@]23CCCN[C@@H]2CC3)[C@H]2CCCC[C@H]2C1: 52
C[C@@H]([C@H]1CO[C@@H]2CCS[C@@H]2C1)N1CCC[C@H]2CCCC[C@@H]2C1: 0

### C9H10O4 (±2 kJ/mol)

CC(=O)O/C=C/[C@@H](O)c1ccco1: 103
O=C(O)/C=C/C=C/C=C/CC(=O)O: 0
CC#C/C=C/C(=O)OCOC(C)=O: 133
C#CC/C=C/C(=O)OCCC(=O)O: 130